## Computed enthalpies of isomers (gas phase, 298.15 K, from a machine-learned potential, ±1.2 kJ/mol)

### C14H27N3O3

isomer,enthalpy above the lowest of these (kJ/mol)
CN[C@]1([N+](=O)[O-])CC[C@@H](CNC2CCCCCC2)CO1,0.0
CN[C@]1([N+](=O)[O-])CC[C@H](CNC2CCCCCC2)CO1,5.0

### C17H25N

isomer,enthalpy above the lowest of these (kJ/mol)
C=C[C@H](C[C@@H](C=C)C(C)(C)C)c1ccc(N)cc1,4.7
C=C[C@@H](C[C@@H](C=C)C(C)(C)C)c1ccc(N)cc1,0.0